**Calculated electron affinities of radicals (isolated molecules, 298.15 K, from a machine-learned potential, ±0.5 kcal/mol)**

{"radical": "NCC[N]C(=O)NCCN", "anion": "NCC[N-]C(=O)NCCN", "electron_affinity_kcal_per_mol": 59.8}